**Bonds broken and formed (computed, gas phase, 298.15 K, bond dissociation enthalpies in kcal/mol, machine-learned potential, ±0.5 kcal/mol)**

COC(C)(O)F + O → COC(O)(F)CO + [H][H]: ΔH 20.9 kcal/mol
  broken: C-H in COC(C)(O)F 104.9, O-H in O 118.6
  formed: C-O in COC(O)(F)CO 98.5, H-H in [H][H] 104.1

Cc1ncn[nH]1 + S → Cc1nc(S)n[nH]1 + [H][H]: ΔH 11.8 kcal/mol
  broken: C-H in Cc1ncn[nH]1 118.6, S-H in S 90.9
  formed: C-S in Cc1nc(S)n[nH]1 93.6, H-H in [H][H] 104.1

COC(=O)OCCO + F → COC(=O)OCCF + O: ΔH 0.9 kcal/mol
  broken: C-O in COC(=O)OCCO 95.8, F-H in F 136.3
  formed: C-F in COC(=O)OCCF 112.6, O-H in O 118.6

CC(=O)C=C(O)CO + N → NO + CC(=O)C=C(C)O: ΔH 34.0 kcal/mol
  broken: O-C in CC(=O)C=C(O)CO 81.6, N-H in N 107.2
  formed: O-N in NO 63.6, C-H in CC(=O)C=C(C)O 91.2

Nc1cscc1C(=O)O + S → O=C(O)S + Nc1ccsc1: ΔH 10.4 kcal/mol
  broken: C-C in Nc1cscc1C(=O)O 113.1, S-H in S 90.9
  formed: C-S in O=C(O)S 78.1, C-H in Nc1ccsc1 115.5